Conformers of C=Cc1cc2cccc(C=C)c2[nH]1, computed (isolated molecules, atoms numbered as in the SMILES, hydrogens last, ±0.4 kJ/mol):

| conformer | shape | relative energy (kJ/mol) |
| --- | --- | --- |
| 1 | C1-C2-C3-C4 -177°; C8-C9-C10-C11 154° | 0.00 |
| 2 | C1-C2-C3-C4 -180°; C8-C9-C10-C11 0° | 4.21 |
| 3 | C1-C2-C3-C4 1°; C8-C9-C10-C11 -153° | 6.45 |
| 4 | C1-C2-C3-C4 1°; C8-C9-C10-C11 -29° | 9.20 |
| 5 | C1-C2-C3-C4 -1°; C8-C9-C10-C11 0° | 10.46 |